Computed positions (Å) and forces (eV/Å, ±0.009), a distorted molecule. Atoms in the order of the SMILES, hydrogens last

CC(=O)ON(CO)C(=O)O

Energy above the relaxed shape: 0.238 eV

{"atoms": ["C", "C", "O", "O", "N", "C", "O", "C", "O", "O", "H", "H", "H", "H", "H", "H", "H"],
 "positions": [[2.43, 0.774, 1.078], [1.037, 0.7, 0.524], [0.243, 1.577, 0.419], [0.801, -0.639, 0.125], [-0.456, -0.79, -0.424], [-1.493, -1.085, 0.443], [-1.725, -0.177, 1.484], [-0.541, -0.203, -1.668], [0.364, 0.243, -2.284], [-1.797, -0.221, -2.105], [3.119, 0.648, 0.276], [2.608, 1.743, 1.543], [2.638, 0.003, 1.815], [-1.254, -2.044, 0.921], [-2.406, -1.278, -0.198], [-1.763, 0.701, 1.027], [-1.787, 0.155, -3.015]],
 "forces": [[-0.303, 0.399, 0.631], [0.574, -0.916, 0.331], [-0.179, 0.017, -0.15], [0.095, 0.84, 0.675], [1.311, 0.773, -1.711], [-2.182, -2.018, 0.773], [0.016, 1.367, -1.11], [-0.924, -0.315, 0.759], [1.515, 0.519, -0.775], [-1.027, 0.21, -1.133], [0.541, -0.135, -0.68], [-0.222, -0.068, -0.168], [-0.258, -0.141, -0.11], [-0.095, 0.29, 0.117], [1.006, 0.425, 0.65], [0.003, -0.901, 0.93], [0.126, -0.345, 0.97]]}